Bond dissociation enthalpies, calculated (gas phase, 298.15 K, some bonds left out, from a machine-learned potential, ±0.02 eV)

CC(=O)Oc1ncccc1C(C)C

bond  radicals formed                 bond dissociation enthalpy (eV)
C-C   C[CH]c1cccnc1OC(C)=O + [CH3]    3.337
C-O   C[C]=O + CC(C)c1cccnc1[O]       3.420
C-H   C[C](C)c1cccnc1OC(C)=O + [H]    3.864
C-C   [CH3] + CC(C)c1cccnc1O[C]=O     4.040
C-O   CC([O])=O + CC(C)c1[c]nccc1     4.250
C-H   [CH2]C(=O)Oc1ncccc1C(C)C + [H]  4.278
C-H   [CH2]C(C)c1cccnc1OC(C)=O + [H]  4.425
C-C   CC(=O)Oc1[c]cccn1 + C[CH]C      4.465
C-H   CC(=O)Oc1n[c]ccc1C(C)C + [H]    4.701
C-H   CC(=O)Oc1ncc[c]c1C(C)C + [H]    4.852
C-H   CC(=O)Oc1nc[c]cc1C(C)C + [H]    4.939

CC(=O)Oc1ncccc1C1CC1

bond  radicals formed                 bond dissociation enthalpy (eV)
C-O   C[C]=O + [O]c1ncccc1C1CC1       3.361
C-C   [CH3] + O=[C]Oc1ncccc1C1CC1     4.044
C-H   CC(=O)Oc1ncccc1[C]1CC1 + [H]    4.228
C-O   CC([O])=O + [c]1ncccc1C1CC1     4.236
C-H   [CH2]C(=O)Oc1ncccc1C1CC1 + [H]  4.280
C-H   CC(=O)Oc1n[c]ccc1C1CC1 + [H]    4.710
C-H   CC(=O)Oc1ncccc1C1[CH]C1 + [H]   4.717
C-H   CC(=O)Oc1ncc[c]c1C1CC1 + [H]    4.874
C-H   CC(=O)Oc1nc[c]cc1C1CC1 + [H]    4.941
C-C   CC(=O)Oc1[c]cccn1 + [CH]1CC1    4.971

CC(=O)Oc1ncccc1S

bond  radicals formed             bond dissociation enthalpy (eV)
C-O   C[C]=O + [O]c1ncccc1S       3.162
S-H   CC(=O)Oc1ncccc1[S] + [H]    3.529
C-S   CC(=O)Oc1[c]cccn1 + [SH]    3.860
C-C   [CH3] + O=[C]Oc1ncccc1S     4.022
C-O   CC([O])=O + Sc1[c]nccc1     4.269
C-H   [CH2]C(=O)Oc1ncccc1S + [H]  4.283
C-H   CC(=O)Oc1n[c]ccc1S + [H]    4.713
C-H   CC(=O)Oc1ncc[c]c1S + [H]    4.903
C-H   CC(=O)Oc1nc[c]cc1S + [H]    4.950

CC(=O)c1ccccn1

bond  radicals formed           bond dissociation enthalpy (eV)
C-C   [CH3] + O=[C]c1ccccn1     3.844
C-C   C[C]=O + [c]1ccccn1       4.074
C-H   [CH2]C(=O)c1ccccn1 + [H]  4.146
C-H   CC(=O)c1ccc[c]n1 + [H]    4.671
C-H   CC(=O)c1c[c]ccn1 + [H]    4.860
C-H   CC(=O)c1cc[c]cn1 + [H]    4.924
C-H   CC(=O)c1[c]cccn1 + [H]    4.986

CC(=O)c1cccnc1C(C)=O

bond  radicals formed                 bond dissociation enthalpy (eV)
C-C   CC(=O)c1cccnc1[C]=O + [CH3]     3.793
C-C   CC(=O)c1[c]nccc1 + C[C]=O       3.823
C-C   C[C]=O + CC(=O)c1[c]cccn1       4.120
C-H   [CH2]C(=O)c1ncccc1C(C)=O + [H]  4.149
C-H   [CH2]C(=O)c1cccnc1C(C)=O + [H]  4.174
C-H   CC(=O)c1cc[c]nc1C(C)=O + [H]    4.681
C-H   CC(=O)c1[c]ccnc1C(C)=O + [H]    4.882
C-H   CC(=O)c1c[c]cnc1C(C)=O + [H]    4.927

CC(=O)c1cccnc1F

bond  radicals formed            bond dissociation enthalpy (eV)
C-C   [CH3] + O=[C]c1cccnc1F     3.757
C-H   [CH2]C(=O)c1cccnc1F + [H]  4.171
C-C   C[C]=O + Fc1[c]cccn1       4.255
C-H   CC(=O)c1cc[c]nc1F + [H]    4.723
C-H   CC(=O)c1c[c]cnc1F + [H]    4.979
C-H   CC(=O)c1[c]ccnc1F + [H]    4.994
C-F   CC(=O)c1[c]nccc1 + [F]     5.364

CC(=O)c1cccnc1P(C)(C)=O

bond  radicals formed                    bond dissociation enthalpy (eV)
C-C   [CH3] + CP(C)(=O)c1ncccc1[C]=O     3.706
C-P   CC(=O)c1cccnc1[P](C)=O + [CH3]     3.758
C-P   CC(=O)c1[c]nccc1 + C[P](C)=O       3.804
C-C   C[C]=O + CP(C)(=O)c1[c]cccn1       4.166
C-H   [CH2]C(=O)c1cccnc1P(C)(C)=O + [H]  4.183
C-H   [CH2]P(C)(=O)c1ncccc1C(C)=O + [H]  4.464
C-H   CC(=O)c1cc[c]nc1P(C)(C)=O + [H]    4.680
C-H   CC(=O)c1[c]ccnc1P(C)(C)=O + [H]    4.847
C-H   CC(=O)c1c[c]cnc1P(C)(C)=O + [H]    4.914

CC(=O)c1cccnc1[N+](=O)[O-]

bond  radicals formed                       bond dissociation enthalpy (eV)
C-N   CC(=O)c1[c]nccc1 + O=[N+][O-]         2.603
C-C   C[C]=O + O=[N+]([O-])c1[c]cccn1       4.112
C-H   [CH2]C(=O)c1cccnc1[N+](=O)[O-] + [H]  4.149
C-H   CC(=O)c1cc[c]nc1[N+](=O)[O-] + [H]    4.752
C-H   CC(=O)c1[c]ccnc1[N+](=O)[O-] + [H]    4.924
C-H   CC(=O)c1c[c]cnc1[N+](=O)[O-] + [H]    4.963